# Conformers (computed, isolated molecules, atoms numbered as in the SMILES, hydrogens last, from a machine-learned potential, ±0.1 kcal/mol)

## CS(=O)(=O)[C@H](C=O)/C=C\[C@H]1CO1

conformer	shape	energy above the lowest (kcal/mol)
1	C1-S2-C5-C6 72°; S2-C5-C6-O7 -101°; S2-C5-C8-C9 -80°; C8-C9-C10-C11 146°	0.00
2	C1-S2-C5-C6 -169°; S2-C5-C6-O7 -133°; S2-C5-C8-C9 -100°; C8-C9-C10-C11 -71°	0.93
3	C1-S2-C5-C6 -171°; S2-C5-C6-O7 -133°; S2-C5-C8-C9 -104°; C8-C9-C10-C11 -64°	0.96
4	C1-S2-C5-C6 -64°; S2-C5-C6-O7 92°; S2-C5-C8-C9 -86°; C8-C9-C10-C11 145°	1.12
5	C1-S2-C5-C6 -71°; S2-C5-C6-O7 91°; S2-C5-C8-C9 -84°; C8-C9-C10-C11 -97°	1.21

## C#CCC(CCc1ccccc1)(OC)OC

conformer	shape	energy above the lowest (kcal/mol)
1	C2-C3-C4-C5 -63°; C3-C4-C5-C6 -71°; C4-C5-C6-C7 72°; C5-C6-C7-C8 -121°; C3-C4-O13-C14 -177°	0.00
2	C2-C3-C4-C5 -49°; C3-C4-C5-C6 -53°; C4-C5-C6-C7 -178°; C5-C6-C7-C8 -85°; C3-C4-O13-C14 -177°	0.28
3	C2-C3-C4-C5 -51°; C3-C4-C5-C6 -45°; C4-C5-C6-C7 -61°; C5-C6-C7-C8 120°; C3-C4-O13-C14 -53°	2.05
4	C2-C3-C4-C5 52°; C3-C4-C5-C6 150°; C4-C5-C6-C7 177°; C5-C6-C7-C8 91°; C3-C4-O13-C14 176°	3.16

## COC(=O)[C@H]1C=CCC[C@H]1C1CCC1

conformer	shape	energy above the lowest (kcal/mol)
1	C1-O2-C3-O4 -2°; O2-C3-C5-C6 168°; C9-C10-C11-C12 -56°	0.00
2	C1-O2-C3-O4 2°; O2-C3-C5-C6 81°; C9-C10-C11-C12 -173°	0.22
3	C1-O2-C3-O4 0°; O2-C3-C5-C6 -17°; C9-C10-C11-C12 -56°	0.99
4	C1-O2-C3-O4 0°; O2-C3-C5-C6 130°; C9-C10-C11-C12 -65°	1.65
5	C1-O2-C3-O4 -1°; O2-C3-C5-C6 124°; C9-C10-C11-C12 170°	3.02

## Cc1ccc(-c2cc(C(C)C)n[nH]2)cc1

conformer	shape	energy above the lowest (kcal/mol)
1	C4-C5-C6-C7 149°; C7-C8-C9-C10 -63°	0.00
2	C4-C5-C6-C7 -30°; C7-C8-C9-C10 40°	0.10
3	C4-C5-C6-C7 -150°; C7-C8-C9-C10 -118°	0.34

## Fc1ccc([C@H](Cl)CCOc2ccccc2)cc1

conformer	shape	energy above the lowest (kcal/mol)
1	C4-C5-C6-Cl7 -134°; C5-C6-C8-C9 -55°; C6-C8-C9-O10 -57°; C8-C9-O10-C11 172°; C9-O10-C11-C12 -176°	0.00
2	C4-C5-C6-Cl7 -132°; C5-C6-C8-C9 -56°; C6-C8-C9-O10 -58°; C8-C9-O10-C11 178°; C9-O10-C11-C12 179°	0.03
3	C4-C5-C6-Cl7 -120°; C5-C6-C8-C9 -172°; C6-C8-C9-O10 61°; C8-C9-O10-C11 -179°; C9-O10-C11-C12 2°	0.67
4	C4-C5-C6-Cl7 -131°; C5-C6-C8-C9 -59°; C6-C8-C9-O10 -54°; C8-C9-O10-C11 -76°; C9-O10-C11-C12 -6°	1.59
5	C4-C5-C6-Cl7 -132°; C5-C6-C8-C9 -173°; C6-C8-C9-O10 53°; C8-C9-O10-C11 73°; C9-O10-C11-C12 -170°	1.64

## C#CC/C(=N/C)NC(C)=O

conformer	shape	energy above the lowest (kcal/mol)
1	C2-C3-C4-N5 -134°; C3-C4-N7-C8 123°; C4-N7-C8-C9 -174°	0.00
2	C2-C3-C4-N5 -116°; C3-C4-N7-C8 23°; C4-N7-C8-C9 -179°	0.06
3	C2-C3-C4-N5 -1°; C3-C4-N7-C8 2°; C4-N7-C8-C9 177°	1.33
4	C2-C3-C4-N5 -119°; C3-C4-N7-C8 23°; C4-N7-C8-C9 8°	2.10